Calculated reaction enthalpies from bond strengths (gas phase, 298.15 K, bond dissociation enthalpies in kcal/mol, machine-learned potential, ±0.5 kcal/mol)

CCc1nccc(CO)n1 + ClCl -> OCc1ccnc(CCCl)n1 + Cl
Broken: C-H in CCc1nccc(CO)n1 102.3, Cl-Cl in ClCl 57.8
Formed: C-Cl in OCc1ccnc(CCCl)n1 85.5, H-Cl in Cl 103.0
ΔH = 160.1 - 188.5 = -28.4 kcal/mol